## Bond strengths of C=CC(Cl)(C(C)=O)c1nc[nH]n1 (computed, gas phase, 298.15 K, ±0.5 kcal/mol)

| bond | radicals formed | bond dissociation enthalpy (kcal/mol) |
| --- | --- | --- |
| C-C | C=C[C](Cl)c1nc[nH]n1 + C[C]=O (acetyl radical) | 57.9 |
| C-Cl | C=C[C](C(C)=O)c1nc[nH]n1 + [Cl] (chlorine atom) | 58.7 |
| C-C | [CH]=C (vinyl radical) + CC(=O)[C](Cl)c1nc[nH]n1 | 84.1 |
| C-C | C=C[C](Cl)C(C)=O + [c]1nc[nH]n1 | 84.7 |
| C-C | C=CC(Cl)([C]=O)c1nc[nH]n1 + [CH3] (methyl radical) | 85.9 |
| C-H | [CH2]C(=O)C(Cl)(C=C)c1nc[nH]n1 + [H] (hydrogen atom) | 96.7 |
| N-H | C=CC(Cl)(C(C)=O)C1=N[N]C=N1 + [H] (hydrogen atom) | 108.4 |
| C-H | C=[C]C(Cl)(C(C)=O)c1nc[nH]n1 + [H] (hydrogen atom) | 109.5 |
| C-H | [CH]=CC(Cl)(C(C)=O)c1nc[nH]n1 + [H] (hydrogen atom) | 112.0 |
| C-H | C=CC(Cl)(C(C)=O)c1n[c][nH]n1 + [H] (hydrogen atom) | 118.0 |